# Reaction enthalpies from bond strengths, calculated (gas phase, 298.15 K, bond dissociation enthalpies in kJ/mol, from a machine-learned potential, ±2 kJ/mol)

CC(C)C1C2CCCC21 + BrBr → Br + CC(CBr)C1C2CCCC21: ΔH -48.0 kJ/mol
  broken: H-C in CC(C)C1C2CCCC21 425.7, Br-Br in BrBr 192.5
  formed: H-Br in Br 364.7, C-Br in CC(CBr)C1C2CCCC21 301.5